Relaxed molecules: calculated positions (Å); atoms in the order of the SMILES, hydrogens last

CN(C)/C=C/C=C/C=O:

Bonds of each atom but hydrogen, with their lengths:
C1: N2 1.445, H10 1.095, H11 1.087, H12 1.087
N2: C1 1.445, C3 1.448, C4 1.362
C3: N2 1.448, H13 1.089, H14 1.094, H15 1.088
C4: N2 1.362, C5 1.356, H16 1.085
C5: C4 1.356, C6 1.433, H17 1.081
C6: C5 1.433, C7 1.352, H18 1.087
C7: C6 1.352, C8 1.453, H19 1.082
C8: C7 1.453, O9 1.214, H20 1.107
O9: C8 1.214

Double bonds: C4=C5, C6=C7, C8=O9

C4=C5 E: N2 and C6 on opposite sides
C6=C7 E: C5 and C8 on opposite sides

atom x y z
C1 -0.201 2.521 -0.359
N2 -0.061 1.714 0.831
C3 -0.709 2.226 2.020
C4 0.041 0.363 0.690
C5 0.180 -0.332 -0.466
C6 0.356 -1.754 -0.446
C7 0.503 -2.548 -1.530
C8 0.663 -3.983 -1.365
O9 0.803 -4.777 -2.273
H10 -1.155 2.340 -0.866
H11 0.608 2.303 -1.052
H12 -0.144 3.570 -0.081
H13 -0.346 3.231 2.229
H14 -1.797 2.265 1.912
H15 -0.467 1.589 2.868
H16 0.035 -0.181 1.629
H17 0.163 0.168 -1.424
H18 0.366 -2.232 0.530
H19 0.506 -2.152 -2.537
H20 0.654 -4.331 -0.314

Cc1ccc(/C=C\c2ccc([N+](=O)[O-])cc2)cc1:

Bonds of each atom but hydrogen, with their lengths:
C1: C2 1.502, H19 1.089, H20 1.090, H21 1.089
C2: C1 1.502, C3 1.393, C18 1.396
C3: C2 1.393, C4 1.388, H22 1.082
C4: C3 1.388, C5 1.397, H23 1.083
C5: C4 1.397, C6 1.471, C17 1.397
C6: C5 1.471, C7 1.343, H24 1.085
C7: C6 1.343, C8 1.472, H25 1.084
C8: C7 1.472, C9 1.400, C16 1.398
C9: C8 1.400, C10 1.385, H26 1.081
C10: C9 1.385, C11 1.387, H27 1.079
C11: C10 1.387, N12 1.466, C15 1.386
N12: C11 1.466, O13 1.224, O14 1.222
O13: N12 1.224
O14: N12 1.222
C15: C11 1.386, C16 1.387, H28 1.079
C16: C8 1.398, C15 1.387, H29 1.081
C17: C5 1.397, C18 1.388, H30 1.081
C18: C2 1.396, C17 1.388, H31 1.082

Double bonds: C6=C7, N12=O13
Aromatic bonds: C2:C3, C2:C18, C3:C4, C4:C5, C5:C17, C8:C9, C8:C16, C9:C10, C10:C11, C11:C15, C15:C16, C17:C18

C6=C7 Z: C5 and C8 on the same side

atom x y z
C1 -4.386 -0.746 -1.418
C2 -3.218 0.062 -0.930
C3 -2.958 1.330 -1.446
C4 -1.903 2.094 -0.966
C5 -1.056 1.603 0.031
C6 0.049 2.441 0.522
C7 1.290 2.060 0.866
C8 1.894 0.725 0.727
C9 1.667 -0.077 -0.398
C10 2.264 -1.321 -0.516
C11 3.096 -1.759 0.504
N12 3.722 -3.080 0.390
O13 4.460 -3.439 1.298
O14 3.468 -3.746 -0.603
C15 3.362 -0.986 1.623
C16 2.763 0.261 1.719
C17 -1.323 0.337 0.559
C18 -2.386 -0.418 0.083
H19 -4.211 -1.812 -1.279
H20 -5.292 -0.485 -0.871
H21 -4.574 -0.564 -2.475
H22 -3.590 1.725 -2.231
H23 -1.723 3.080 -1.375
H24 -0.185 3.495 0.630
H25 1.941 2.816 1.290
H26 1.019 0.282 -1.185
H27 2.102 -1.948 -1.379
H28 4.023 -1.362 2.388
H29 2.961 0.882 2.582
H30 -0.699 -0.055 1.350
H31 -2.576 -1.395 0.508

COC(=O)[C@H](C=O)/C=C/Cl:

Bonds of each atom but hydrogen, with their lengths:
C1: O2 1.436, H11 1.083, H12 1.086, H13 1.087
O2: C1 1.436, C3 1.333
C3: O2 1.333, O4 1.206, C5 1.513
O4: C3 1.206
C5: C3 1.513, C6 1.526, C8 1.504, H14 1.087
C6: C5 1.526, O7 1.202, H15 1.102
O7: C6 1.202
C8: C5 1.504, C9 1.328, H16 1.083
C9: C8 1.328, Cl10 1.722, H17 1.080
Cl10: C9 1.722

Double bonds: C3=O4, C6=O7, C8=C9

C5 [C@H]: H14, C6, C8 anticlockwise seen from C3
C8=C9 E: C5 and Cl10 on opposite sides

atom x y z
C1 -2.087 1.891 1.029
O2 -0.807 1.482 0.523
C3 -0.797 0.275 -0.043
O4 -1.763 -0.438 -0.152
C5 0.579 -0.102 -0.548
C6 0.482 -0.400 -2.041
O7 1.211 0.104 -2.853
C8 1.039 -1.347 0.159
C9 2.234 -1.418 0.735
Cl10 2.790 -2.838 1.535
H11 -1.930 2.877 1.449
H12 -2.425 1.194 1.790
H13 -2.814 1.924 0.222
H14 1.280 0.717 -0.409
H15 -0.297 -1.127 -2.322
H16 0.362 -2.192 0.175
H17 2.942 -0.603 0.749

CP(C)[C@H](C=O)/C=C/N:

Bonds of each atom but hydrogen, with their lengths:
C1: P2 1.833, H10 1.089, H11 1.090, H12 1.090
P2: C1 1.833, C3 1.834, C4 1.893
C3: P2 1.834, H13 1.090, H14 1.090, H15 1.089
C4: P2 1.893, C5 1.503, C7 1.487, H16 1.095
C5: C4 1.503, O6 1.209, H17 1.105
O6: C5 1.209
C7: C4 1.487, C8 1.337, H18 1.084
C8: C7 1.337, N9 1.396, H19 1.084
N9: C8 1.396, H20 1.006, H21 1.008

Double bonds: C5=O6, C7=C8

C4 [C@H]: H16, C5, C7 anticlockwise seen from P2
C7=C8 E: C4 and N9 on opposite sides

atom x y z
C1 -0.717 1.192 1.764
P2 -1.740 0.233 0.584
C3 -1.325 -1.469 1.127
C4 -0.632 0.365 -0.945
C5 -1.426 -0.309 -2.028
O6 -1.168 -1.397 -2.488
C7 0.748 -0.170 -0.803
C8 1.809 0.605 -0.554
N9 3.105 0.153 -0.300
H10 -0.764 2.252 1.517
H11 0.322 0.861 1.758
H12 -1.132 1.061 2.763
H13 -1.644 -2.184 0.369
H14 -0.258 -1.593 1.311
H15 -1.873 -1.681 2.044
H16 -0.630 1.440 -1.152
H17 -2.327 0.240 -2.355
H18 0.870 -1.243 -0.901
H19 1.694 1.680 -0.475
H20 3.826 0.762 -0.649
H21 3.268 -0.799 -0.587

C[S@](=O)C[C@@H](C(=O)O)c1ccc(N)cc1:

Bonds of each atom but hydrogen, with their lengths:
C1: S2 1.794, H16 1.088, H17 1.088, H18 1.088
S2: C1 1.794, O3 1.485, C4 1.808
O3: S2 1.485
C4: S2 1.808, C5 1.524, H19 1.090, H20 1.092
C5: C4 1.524, C6 1.511, C9 1.515, H21 1.090
C6: C5 1.511, O7 1.205, O8 1.344
O7: C6 1.205
O8: C6 1.344, H22 0.966
C9: C5 1.515, C10 1.396, C15 1.391
C10: C9 1.396, C11 1.386, H23 1.083
C11: C10 1.386, C12 1.396, H24 1.083
C12: C11 1.396, N13 1.395, C14 1.395
N13: C12 1.395, H25 1.006, H26 1.006
C14: C12 1.395, C15 1.389, H27 1.082
C15: C9 1.391, C14 1.389, H28 1.083

Double bonds: S2=O3, C6=O7
Aromatic bonds: C9:C10, C9:C15, C10:C11, C11:C12, C12:C14, C14:C15

C5 [C@@H]: H21, C6, C9 clockwise seen from C4

atom x y z
C1 3.988 1.830 -0.579
S2 3.339 0.682 0.638
O3 3.859 -0.664 0.287
C4 1.637 0.723 0.028
C5 0.779 -0.264 0.810
C6 0.551 0.233 2.219
O7 0.560 1.390 2.557
O8 0.288 -0.774 3.069
C9 -0.563 -0.469 0.137
C10 -1.506 0.559 0.089
C11 -2.722 0.379 -0.552
C12 -3.029 -0.837 -1.166
N13 -4.225 -0.997 -1.866
C14 -2.088 -1.866 -1.120
C15 -0.873 -1.680 -0.473
H16 3.801 1.428 -1.573
H17 5.059 1.908 -0.402
H18 3.516 2.801 -0.447
H19 1.255 1.739 0.129
H20 1.676 0.430 -1.023
H21 1.293 -1.224 0.863
H22 0.108 -0.369 3.927
H23 -1.292 1.507 0.566
H24 -3.441 1.189 -0.581
H25 -4.971 -0.398 -1.554
H26 -4.533 -1.951 -1.947
H27 -2.308 -2.813 -1.594
H28 -0.157 -2.492 -0.443

COC(=O)CC(C)(OC)OC:

Bonds of each atom but hydrogen, with their lengths:
C1: O2 1.432, H12 1.086, H13 1.087, H14 1.084
O2: C1 1.432, C3 1.343
C3: O2 1.343, O4 1.204, C5 1.504
O4: C3 1.204
C5: C3 1.504, C6 1.535, H15 1.087, H16 1.087
C6: C5 1.535, C7 1.515, O8 1.412, O10 1.410
C7: C6 1.515, H17 1.088, H18 1.088, H19 1.087
O8: C6 1.412, C9 1.418
C9: O8 1.418, H20 1.087, H21 1.090, H22 1.091
O10: C6 1.410, C11 1.420
C11: O10 1.420, H23 1.090, H24 1.090, H25 1.086

Double bond: C3=O4

atom x y z
C1 0.301 -3.578 0.879
O2 -0.279 -2.466 0.187
C3 -0.627 -1.442 0.984
O4 -0.491 -1.464 2.180
C5 -1.198 -0.294 0.197
C6 -0.202 0.865 0.051
C7 0.112 1.528 1.377
O8 -0.855 1.734 -0.850
C9 -0.171 2.949 -1.107
O10 1.041 0.438 -0.460
C11 1.006 -0.145 -1.754
H12 -0.404 -3.980 1.601
H13 1.205 -3.269 1.398
H14 0.528 -4.311 0.114
H15 -1.502 -0.624 -0.793
H16 -2.071 0.082 0.725
H17 0.901 2.265 1.246
H18 -0.782 2.011 1.766
H19 0.448 0.783 2.093
H20 -0.656 3.393 -1.972
H21 -0.246 3.636 -0.264
H22 0.881 2.771 -1.333
H23 0.542 -1.131 -1.737
H24 0.477 0.494 -2.461
H25 2.042 -0.246 -2.063

O=C(O)C/C=C/C(=O)CCO:

Bonds of each atom but hydrogen, with their lengths:
O1: C2 1.201
C2: O1 1.201, O3 1.345, C4 1.508
O3: C2 1.345, H12 0.966
C4: C2 1.508, C5 1.492, H13 1.093, H14 1.090
C5: C4 1.492, C6 1.335, H15 1.082
C6: C5 1.335, C7 1.478, H16 1.084
C7: C6 1.478, O8 1.220, C9 1.513
O8: C7 1.220
C9: C7 1.513, C10 1.519, H17 1.093, H18 1.092
C10: C9 1.519, O11 1.412, H19 1.093, H20 1.088
O11: C10 1.412, H21 0.962

Double bonds: O1=C2, C5=C6, C7=O8

C5=C6 E: C4 and C7 on opposite sides

atom x y z
O1 -0.654 -1.771 -2.841
C2 -0.489 -2.664 -2.055
O3 -0.739 -3.954 -2.342
C4 0.034 -2.508 -0.649
C5 0.147 -1.073 -0.257
C6 -0.370 -0.571 0.867
C7 -0.265 0.848 1.266
O8 -0.773 1.211 2.314
C9 0.470 1.824 0.374
C10 0.356 3.253 0.876
O11 0.961 3.427 2.140
H12 -1.057 -3.975 -3.254
H13 1.013 -2.993 -0.626
H14 -0.606 -3.067 0.033
H15 0.677 -0.431 -0.948
H16 -0.916 -1.196 1.565
H17 0.073 1.746 -0.641
H18 1.520 1.527 0.330
H19 -0.696 3.548 0.903
H20 0.874 3.920 0.190
H21 0.437 2.901 2.752

CC(=O)CN(C)/C=C\c1ccc(N)cc1:

Bonds of each atom but hydrogen, with their lengths:
C1: C2 1.503, H16 1.085, H17 1.091, H18 1.092
C2: C1 1.503, O3 1.210, C4 1.527
O3: C2 1.210
C4: C2 1.527, N5 1.437, H19 1.094, H20 1.088
N5: C4 1.437, C6 1.455, C7 1.384
C6: N5 1.455, H21 1.087, H22 1.093, H23 1.090
C7: N5 1.384, C8 1.346, H24 1.083
C8: C7 1.346, C9 1.477, H25 1.084
C9: C8 1.477, C10 1.400, C15 1.397
C10: C9 1.400, C11 1.388, H26 1.082
C11: C10 1.388, C12 1.396, H27 1.082
C12: C11 1.396, N13 1.399, C14 1.395
N13: C12 1.399, H28 1.007, H29 1.006
C14: C12 1.395, C15 1.390, H30 1.083
C15: C9 1.397, C14 1.390, H31 1.084

Double bonds: C2=O3, C7=C8
Aromatic bonds: C9:C10, C9:C15, C10:C11, C11:C12, C12:C14, C14:C15

C7=C8 Z: N5 and C9 on the same side

atom x y z
C1 -0.841 0.337 2.184
C2 0.506 0.734 1.649
O3 1.547 0.284 2.071
C4 0.480 1.771 0.529
N5 1.711 1.924 -0.197
C6 2.696 2.770 0.460
C7 2.228 0.861 -0.917
C8 1.683 -0.302 -1.321
C9 0.328 -0.848 -1.101
C10 0.153 -2.020 -0.356
C11 -1.103 -2.576 -0.159
C12 -2.238 -1.978 -0.710
N13 -3.513 -2.493 -0.452
C14 -2.078 -0.818 -1.468
C15 -0.814 -0.275 -1.666
H16 -0.725 -0.254 3.087
H17 -1.449 1.220 2.386
H18 -1.361 -0.252 1.425
H19 0.230 2.731 0.991
H20 -0.341 1.528 -0.143
H21 3.518 2.962 -0.225
H22 3.090 2.316 1.373
H23 2.235 3.725 0.710
H24 3.257 1.035 -1.205
H25 2.364 -0.945 -1.867
H26 1.019 -2.489 0.092
H27 -1.209 -3.473 0.437
H28 -4.197 -2.260 -1.153
H29 -3.521 -3.480 -0.256
H30 -2.944 -0.344 -1.913
H31 -0.707 0.611 -2.281